# Geometry, computed (gas phase, Å, at the energy minimum)

## Cc1cc(/C(=N/c2nnns2)C(=O)O)c(P(C)C)o1, C10H11N4O3PS

30
Cc1cc(/C(=N/c2nnns2)C(=O)O)c(P(C)C)o1 C10H11N4O3PS
C 2.00 1.87 3.23
C 1.41 1.13 2.09
C 1.91 0.34 1.12
C 0.80 -0.06 0.31
C 0.77 -0.96 -0.82
N -0.27 -1.00 -1.57
C -0.33 -1.82 -2.67
N 0.58 -1.89 -3.61
N 0.20 -2.73 -4.60
N -0.94 -3.29 -4.46
S -1.68 -2.79 -3.03
C 1.99 -1.83 -1.03
O 3.11 -1.40 -1.08
O 1.67 -3.13 -1.10
C -0.32 0.52 0.85
P -2.08 0.34 0.44
C -2.80 1.30 1.83
C -2.24 1.58 -0.90
O 0.05 1.25 1.94
H 1.84 2.94 3.12
H 1.56 1.56 4.17
H 3.07 1.69 3.26
H 2.95 0.08 0.97
H 2.49 -3.61 -1.27
H -3.87 1.39 1.65
H -2.37 2.30 1.92
H -2.65 0.76 2.77
H -3.30 1.68 -1.16
H -1.86 2.56 -0.60
H -1.70 1.23 -1.78

Rotational constants (GHz): 0.507, 0.222, 0.165

## Cc1cc(C(=O)[C@]23CCN[C@H]2[C@@H](C#N)C[C@@H](C(C)(C)C)C3)c(Cl)o1, C19H25ClN2O2

49
Cc1cc(C(=O)[C@]23CCN[C@H]2[C@@H](C#N)C[C@@H](C(C)(C)C)C3)c(Cl)o1 C19H25ClN2O2
C 1.62 1.81 4.79
C 1.52 1.90 3.32
C 1.71 1.03 2.31
C 1.50 1.74 1.08
C 1.54 1.28 -0.33
O 1.67 2.08 -1.24
C 1.37 -0.21 -0.60
C 2.53 -1.07 -0.05
C 2.83 -2.08 -1.19
N 1.81 -1.91 -2.22
C 1.45 -0.50 -2.12
C 0.19 -0.12 -2.89
C 0.25 -0.59 -4.27
N 0.24 -0.95 -5.37
C -1.11 -0.59 -2.22
C -1.17 -0.09 -0.77
C -2.52 -0.35 -0.06
C -2.78 -1.83 0.16
C -2.52 0.37 1.29
C -3.67 0.24 -0.90
C 0.03 -0.69 -0.03
C 1.18 3.01 1.47
Cl 0.74 4.39 0.61
O 1.18 3.13 2.81
H 2.40 2.47 5.18
H 0.68 2.10 5.26
H 1.85 0.79 5.08
H 2.00 -0.00 2.42
H 2.22 -1.58 0.87
H 3.41 -0.47 0.18
H 3.80 -1.86 -1.63
H 2.86 -3.11 -0.84
H 1.00 -2.48 -1.99
H 2.28 0.07 -2.53
H 0.17 0.98 -2.92
H -1.18 -1.68 -2.25
H -1.95 -0.20 -2.81
H -1.05 1.00 -0.80
H -2.79 -2.39 -0.77
H -3.76 -1.97 0.63
H -2.04 -2.28 0.82
H -2.31 1.44 1.16
H -3.50 0.28 1.76
H -1.78 -0.03 1.98
H -3.47 1.28 -1.15
H -4.60 0.20 -0.33
H -3.82 -0.32 -1.82
H -0.01 -0.46 1.03
H -0.00 -1.78 -0.11

Rotational constants (GHz): 0.295, 0.164, 0.148